# Bond lengths and angles (calculated, gas phase, atoms numbered as in the SMILES, hydrogens last)

## NCc1ccccc1[C@@H](CS)c1ccccc1

bond	length (Å)
N1-C2	1.466
C2-C3	1.509
C3:C4	1.394
C4:C5	1.388
C5:C6	1.388
C6:C7	1.390
C7:C8	1.397
C8-C9	1.523
C9-C10	1.532
C10-S11	1.812
C9-C12	1.516
C12:C13	1.394
C13:C14	1.392
C14:C15	1.390
C15:C16	1.392
C16:C17	1.390
C8:C3	1.406
C17:C12	1.396

angle	value (degrees)
N1-C2-C3	110.0
C2-C3-C4	117.4
C2-C3-C8	123.2
C4-C3-C8	119.4
C3-C4-C5	121.6
C4-C5-C6	119.2
C5-C6-C7	119.8
C6-C7-C8	121.5
C7-C8-C9	121.2
C7-C8-C3	118.5
C9-C8-C3	120.3
C8-C9-C10	113.0
C8-C9-C12	110.8
C10-C9-C12	110.4

## NCc1ccccc1/C=N/[C@@H]1CC[C@@H]2[C@@H]1CC[C@H]1CCCNS[C@H]12

bond	length (Å)
N1-C2	1.463
C2-C3	1.508
C3:C4	1.393
C4:C5	1.390
C5:C6	1.389
C6:C7	1.387
C7:C8	1.399
C8-C9	1.471
C9=N10	1.271
N10-C11	1.453
C11-C12	1.548
C12-C13	1.549
C13-C14	1.529
C14-C15	1.528
C15-C16	1.516
C16-C17	1.533
C17-C18	1.540
C18-C19	1.544
C19-C20	1.530
C20-C21	1.520
C21-N22	1.465
N22-S23	1.698
S23-C24	1.834
C8:C3	1.408
C15-C11	1.532
C24-C18	1.537
C24-C14	1.515

angle	value (degrees)
N1-C2-C3	111.3
C2-C3-C4	118.4
C2-C3-C8	123.5
C4-C3-C8	118.1
C3-C4-C5	122.0
C4-C5-C6	119.7
C5-C6-C7	119.2
C6-C7-C8	121.5
C7-C8-C9	115.9
C7-C8-C3	119.5
C9-C8-C3	124.5
C8-C9-N10	124.3
C9-N10-C11	117.8
N10-C11-C12	109.3